Conformers, calculated (gas phase, atoms numbered as in the SMILES, hydrogens last, from a machine-learned potential, ±0.4 kJ/mol)

**N#C/C=C\C=C\Cl**

conformer: shape; energy above the lowest (kJ/mol)
1: C3-C4-C5-C6 -180°; 0.00
2: C3-C4-C5-C6 4°; 12.82

**C=C(C)C(=O)CCC(=O)C1CC1**

conformer: shape | energy above the lowest (kJ/mol)
1: C1-C2-C4-O5 178°; C2-C4-C6-C7 -174°; C4-C6-C7-C8 70°; C6-C7-C8-O9 14°; C7-C8-C10-C11 145° | 0.00
2: C1-C2-C4-O5 176°; C2-C4-C6-C7 -169°; C4-C6-C7-C8 68°; C6-C7-C8-O9 12°; C7-C8-C10-C11 142° | 0.03
3: C1-C2-C4-O5 -11°; C2-C4-C6-C7 162°; C4-C6-C7-C8 -69°; C6-C7-C8-O9 -7°; C7-C8-C10-C11 -142° | 7.83
4: C1-C2-C4-O5 -3°; C2-C4-C6-C7 178°; C4-C6-C7-C8 177°; C6-C7-C8-O9 -2°; C7-C8-C10-C11 -149° | 10.33

**CC(=O)OCNC(=O)[C@@H](N)C=O**

1: C1-C2-O4-C5 -179°; C2-O4-C5-N6 71°; O4-C5-N6-C7 94°; C5-N6-C7-O8 4°; N6-C7-C9-N10 -4°; hydrogen bond N10-H···O12 2.16 Å | 0.00
2: C1-C2-O4-C5 178°; C2-O4-C5-N6 179°; O4-C5-N6-C7 88°; C5-N6-C7-O8 5°; N6-C7-C9-N10 -5°; hydrogen bond N6-H···N10 2.16 Å; hydrogen bond N10-H···O12 2.15 Å | 8.70
3: C1-C2-O4-C5 -177°; C2-O4-C5-N6 178°; O4-C5-N6-C7 -87°; C5-N6-C7-O8 -6°; N6-C7-C9-N10 -9°; hydrogen bond N6-H···N10 2.16 Å; hydrogen bond N10-H···O12 2.16 Å | 8.85
4: C1-C2-O4-C5 -180°; C2-O4-C5-N6 178°; O4-C5-N6-C7 -89°; C5-N6-C7-O8 -5°; N6-C7-C9-N10 -9°; hydrogen bond N6-H···N10 2.16 Å; hydrogen bond N10-H···O12 2.15 Å | 8.95

**N#CCc1ccc(CF)s1**

1: C2-C3-C4-C5 -117°; C6-C7-C8-F9 -103° | 0.00
2: C2-C3-C4-C5 120°; C6-C7-C8-F9 -8° | 5.61

**CN(C)c1ccc(O)cn1**

1: C1-N2-C4-C5 19°; C6-C7-O8-H19 180° | 0.00
2: C1-N2-C4-C5 18°; C6-C7-O8-H19 1° | 2.51

**N#Cc1ccc(C=C=Cc2ccc(N)cc2)cc1**

1: C5-C6-C7-C8 -2°; C8-C9-C10-C11 178°; C12-C13-N14-H25 25° | 0.00
2: C5-C6-C7-C8 -179°; C8-C9-C10-C11 -180°; C12-C13-N14-H25 26° | 0.06
3: C5-C6-C7-C8 -176°; C8-C9-C10-C11 -176°; C12-C13-N14-H25 158° | 0.13